# Computed reaction thermochemistry (isolated molecules, 298.15 K, machine-learned potential, ±0.6 kcal/mol)

reaction	type	heat of reaction (kcal/mol)	Gibbs energy of reaction (kcal/mol)	log10 K
CC=CC(=O)CC(C)C + BrBr (bromine) -> CC(C)CC(=O)C(Br)C(C)Br	addition of bromine to the C=C bond	-26.4	-14.4	10.6
C=CC1CO1 (vinyloxirane) + Br (hydrogen bromide) -> CC(Br)C1CO1	addition of hydrogen bromide to the C=C bond	-19.0	-8.4	6.2
CC(=O)NCC=C=O + C (methane) -> CC (ethane) + O=C=CCNC=O	exchange of groups with methane	9.0	8.8	-6.5